**Computed conformers (isolated molecules, atoms numbered as in the SMILES, hydrogens last, ±0.004 eV)**

CNc1onc(N[C@H](C#N)[C@H](N)O)c1[C@H](N)CNCN

{"conformer": "1", "shape": "C1-N2-C3-O4 -19°; N5-C6-N7-C8 29°; C6-N7-C8-C9 -174°; N7-C8-C11-N12 174°; C8-C11-N12-H28 173°; hydrogen bond N2-H···N16 2.18 Å; hydrogen bond N7-H···N20 2.20 Å; hydrogen bond O13-H···N18 2.12 Å", "delta_e_ev": 0.000}
{"conformer": "2", "shape": "C1-N2-C3-O4 17°; N5-C6-N7-C8 -14°; C6-N7-C8-C9 -75°; N7-C8-C11-N12 174°; C8-C11-N12-H28 176°; hydrogen bond N2-H···N16 2.17 Å; hydrogen bond O13-H···N20 1.90 Å", "delta_e_ev": 0.184}
{"conformer": "3", "shape": "C1-N2-C3-O4 24°; N5-C6-N7-C8 -20°; C6-N7-C8-C9 -68°; N7-C8-C11-N12 179°; C8-C11-N12-H28 -67°; hydrogen bond N2-H···N16 2.21 Å; hydrogen bond N16-H···N20 2.05 Å", "delta_e_ev": 0.260}
{"conformer": "4", "shape": "C1-N2-C3-O4 159°; N5-C6-N7-C8 13°; C6-N7-C8-C9 -73°; N7-C8-C11-N12 60°; C8-C11-N12-H28 81°; hydrogen bond N7-H···N16 2.25 Å", "delta_e_ev": 0.401}
{"conformer": "5", "shape": "C1-N2-C3-O4 -22°; N5-C6-N7-C8 -21°; C6-N7-C8-C9 -85°; N7-C8-C11-N12 55°; C8-C11-N12-H28 -76°; hydrogen bond N2-H···N16 2.24 Å; hydrogen bond N16-H···N20 2.17 Å", "delta_e_ev": 0.417}

CNc1onc(N[C@H](C#N)[C@H](N)O)c1[C@@H](N)CNCN

{"conformer": "1", "shape": "C1-N2-C3-O4 -19°; N5-C6-N7-C8 15°; C6-N7-C8-C9 -110°; N7-C8-C11-N12 52°; C8-C11-N12-H28 177°; hydrogen bond O13-H···N20 1.92 Å", "delta_e_ev": 0.000}
{"conformer": "2", "shape": "C1-N2-C3-O4 -6°; N5-C6-N7-C8 -24°; C6-N7-C8-C9 -133°; N7-C8-C11-N12 -57°; C8-C11-N12-H28 85°; hydrogen bond N7-H···N16 2.13 Å", "delta_e_ev": 0.014}
{"conformer": "3", "shape": "C1-N2-C3-O4 -147°; N5-C6-N7-C8 -17°; C6-N7-C8-C9 -140°; N7-C8-C11-N12 -56°; C8-C11-N12-H28 81°; hydrogen bond N7-H···N18 1.84 Å", "delta_e_ev": 0.044}
{"conformer": "4", "shape": "C1-N2-C3-O4 -17°; N5-C6-N7-C8 -23°; C6-N7-C8-C9 -133°; N7-C8-C11-N12 -57°; C8-C11-N12-H28 83°; hydrogen bond N2-H···N16 2.16 Å; hydrogen bond N7-H···N18 1.87 Å", "delta_e_ev": 0.051}
{"conformer": "5", "shape": "C1-N2-C3-O4 -21°; N5-C6-N7-C8 -23°; C6-N7-C8-C9 -153°; N7-C8-C11-N12 45°; C8-C11-N12-H28 74°; hydrogen bond N7-H···N18 1.81 Å; hydrogen bond O13-H···N5 1.89 Å", "delta_e_ev": 0.107}